Calculated heats of reaction (gas phase, 298.15 K, ±0.5 kcal/mol):

reaction,type,heat of reaction (kcal/mol),Gibbs energy of reaction (kcal/mol),log10 K
SC=CCS + ClCl → SC=CC(S)Cl + Cl,chlorination of a saturated carbon,-27.0,-25.8,18.9
SCC=CC1CO1 + Cl → SCC(Cl)CC1CO1,addition of hydrogen chloride to the C=C bond,-15.6,-4.6,3.4
C#CC=CC[SiH3] + BrBr → C#CC(Br)C(Br)C[SiH3],addition of bromine to the C=C bond,-21.5,-10.2,7.5
C#CCC=CC[SiH3] + ClCl → C#CC(Cl)C=CC[SiH3] + Cl,chlorination of a saturated carbon,-26.2,-25.6,18.8